**Bond strengths (computed, gas phase, 298.15 K, machine-learned potential, ±2 kJ/mol)**

Nc1cnc(S)nc1

bond	radicals formed	bond dissociation enthalpy (kJ/mol)
C-H	Nc1[c]nc(S)nc1 + hydrogen atom ([H])	444.2
C-N	amino radical ([NH2]) + Sc1nc[c]cn1	439.1
N-H	[NH]c1cnc(S)nc1 + hydrogen atom ([H])	376.3
S-H	Nc1cnc([S])nc1 + hydrogen atom ([H])	364.8
C-S	Nc1cn[c]nc1 + sulfanyl radical ([SH])	364.7

Nc1cncnc1

bond	radicals formed	bond dissociation enthalpy (kJ/mol)
C-H	Nc1cn[c]nc1 + hydrogen atom ([H])	460.2
C-H	Nc1[c]ncnc1 + hydrogen atom ([H])	442.3
C-N	amino radical ([NH2]) + [c]1cncnc1	439.0
N-H	[NH]c1cncnc1 + hydrogen atom ([H])	386.1

Nc1ncc(C=O)cn1

bond	radicals formed	bond dissociation enthalpy (kJ/mol)
C-N	amino radical ([NH2]) + O=Cc1cn[c]nc1	478.7
N-H	[NH]c1ncc(C=O)cn1 + hydrogen atom ([H])	445.8
C-H	Nc1n[c]c(C=O)cn1 + hydrogen atom ([H])	445.7
C-C	Nc1nc[c]cn1 + formyl radical ([CH]=O)	427.7
C-H	Nc1ncc([C]=O)cn1 + hydrogen atom ([H])	378.7

Nc1ncc(CO)cn1

bond	radicals formed	bond dissociation enthalpy (kJ/mol)
C-N	amino radical ([NH2]) + OCc1cn[c]nc1	467.3
C-H	Nc1n[c]c(CO)cn1 + hydrogen atom ([H])	446.4
O-H	Nc1ncc(C[O])cn1 + hydrogen atom ([H])	446.0
N-H	[NH]c1ncc(CO)cn1 + hydrogen atom ([H])	435.1
C-C	Nc1nc[c]cn1 + [CH2]O	426.1
C-H	Nc1ncc([CH]O)cn1 + hydrogen atom ([H])	354.0
C-O	[CH2]c1cnc(N)nc1 + hydroxyl radical ([OH])	340.7

Nc1ncc(F)cn1

bond	radicals formed	bond dissociation enthalpy (kJ/mol)
C-F	Nc1nc[c]cn1 + fluorine atom ([F])	522.8
C-N	amino radical ([NH2]) + Fc1cn[c]nc1	465.4
C-H	Nc1n[c]c(F)cn1 + hydrogen atom ([H])	449.4
N-H	[NH]c1ncc(F)cn1 + hydrogen atom ([H])	429.6

O=Cc1cnc(O)nc1

bond	radicals formed	bond dissociation enthalpy (kJ/mol)
C-O	O=Cc1cn[c]nc1 + hydroxyl radical ([OH])	500.4
C-H	O=Cc1[c]nc(O)nc1 + hydrogen atom ([H])	448.0
O-H	[O]c1ncc(C=O)cn1 + hydrogen atom ([H])	441.0
C-C	formyl radical ([CH]=O) + Oc1nc[c]cn1	422.4
C-H	O=[C]c1cnc(O)nc1 + hydrogen atom ([H])	380.2